Bonds broken and formed, calculated (gas phase, 298.15 K, bond dissociation enthalpies in kJ/mol, ±2 kJ/mol)

NC=CC=CCC(=O)O + Cl (hydrogen chloride) → NC=CC=CCl + CC(=O)O (acetic acid); broken C-C in NC=CC=CCC(=O)O 408.9, Cl-H in Cl (hydrogen chloride) 431.1; formed C-Cl in NC=CC=CCl 405.5, C-H in CC(=O)O (acetic acid) 412.6; ΔH 840.0 - 818.1 = 21.9 kJ/mol

NC=CC=Cc1ccc(C(F)(F)F)cc1 + O (water) → NO (hydroxylamine) + C=CC=Cc1ccc(C(F)(F)F)cc1; broken N-C in NC=CC=Cc1ccc(C(F)(F)F)cc1 436.1, O-H in O (water) 496.4; formed N-O in NO (hydroxylamine) 265.9, C-H in C=CC=Cc1ccc(C(F)(F)F)cc1 468.2; ΔH 932.5 - 734.1 = 198.4 kJ/mol